## Reaction enthalpies from bond strengths (computed, gas phase, 298.15 K, bond dissociation enthalpies in kJ/mol, ±2 kJ/mol)

COCN=CCC#N + [H][H] -> C=NCOC + CC#N; broken C-C in COCN=CCC#N 347.0, H-H in [H][H] 435.4; formed C-H in C=NCOC 409.5, C-H in CC#N 403.1; ΔH 782.4 - 812.6 = -30.2 kJ/mol

COCN=CCC(N)=O + C -> CC=NCOC + CC(N)=O; broken C-C in COCN=CCC(N)=O 371.3, C-H in C 438.0; formed C-C in CC=NCOC 383.1, C-H in CC(N)=O 412.2; ΔH 809.3 - 795.3 = 14.0 kJ/mol